Calculated electron affinities of radicals (gas phase, 298.15 K, from a machine-learned potential, ±0.02 eV)

radical	anion	electron affinity (eV)
C=C(C)C=C([NH])C1CC1	C=C(C)C=C([NH-])C1CC1	1.494